# Calculated bonds broken and formed (isolated molecules, 298.15 K, bond dissociation enthalpies in kJ/mol, from a machine-learned potential, ±2 kJ/mol)

C=CC=C(N)C(=O)c1ccc(C)cc1 + CCl → CN + C=CC=C(Cl)C(=O)c1ccc(C)cc1; broken N-C in C=CC=C(N)C(=O)c1ccc(C)cc1 432.2, C-Cl in CCl 349.7; formed N-C in CN 352.4, C-Cl in C=CC=C(Cl)C(=O)c1ccc(C)cc1 382.3; ΔH 781.9 - 734.7 = 47.2 kJ/mol

C=CC=C(O)C=O + Br → C=CC=C(O)C(=O)Br + [H][H]; broken C-H in C=CC=C(O)C=O 394.7, Br-H in Br 364.7; formed C-Br in C=CC=C(O)C(=O)Br 289.7, H-H in [H][H] 435.4; ΔH 759.4 - 725.1 = 34.3 kJ/mol

C=CC=C(OC(F)(F)F)C(=O)c1ccco1 + F → C=CC=C(F)C(=O)c1ccco1 + OC(F)(F)F; broken C-O in C=CC=C(OC(F)(F)F)C(=O)c1ccco1 444.5, F-H in F 570.3; formed C-F in C=CC=C(F)C(=O)c1ccco1 513.3, O-H in OC(F)(F)F 500.1; ΔH 1014.8 - 1013.4 = 1.4 kJ/mol

C=CC=C(OC)C(=O)C#N + F → CF + C=CC=C(O)C(=O)C#N; broken C-O in C=CC=C(OC)C(=O)C#N 238.2, F-H in F 570.3; formed C-F in CF 461.5, O-H in C=CC=C(O)C(=O)C#N 358.8; ΔH 808.5 - 820.3 = -11.8 kJ/mol